Conformers (calculated, gas phase, atoms numbered as in the SMILES, hydrogens last, ±0.1 kcal/mol):

N#CC[C@@H]1N[C@H]1c1cccs1:

| conformer | shape | ΔE (kcal/mol) |
| --- | --- | --- |
| 1 | C2-C3-C4-N5 39°; N5-C6-C7-C8 1° | 0.00 |
| 2 | C2-C3-C4-N5 160°; N5-C6-C7-C8 106° | 0.05 |
| 3 | C2-C3-C4-N5 -86°; N5-C6-C7-C8 93° | 0.57 |
| 4 | C2-C3-C4-N5 -84°; N5-C6-C7-C8 -56° | 0.91 |
| 5 | C2-C3-C4-N5 161°; N5-C6-C7-C8 -1° | 1.51 |

CS[C@@H]1CC[C@@H]1O[C@@H]1CCC[C@@H]2C[C@H]2C1:

| conformer | shape | ΔE (kcal/mol) |
| --- | --- | --- |
| 1 | C1-S2-C3-C4 -77°; C5-C6-O7-C8 179°; C6-O7-C8-C9 -78° | 0.00 |
| 2 | C1-S2-C3-C4 -76°; C5-C6-O7-C8 150°; C6-O7-C8-C9 -164° | 0.29 |
| 3 | C1-S2-C3-C4 175°; C5-C6-O7-C8 76°; C6-O7-C8-C9 -146° | 0.45 |

CS[C@@H]1CC[C@@H]1O[C@@H]1CCC[C@H]2C[C@H]2C1:

| conformer | shape | ΔE (kcal/mol) |
| --- | --- | --- |
| 1 | C1-S2-C3-C4 -78°; C5-C6-O7-C8 180°; C6-O7-C8-C9 -85° | 0.00 |
| 2 | C1-S2-C3-C4 48°; C5-C6-O7-C8 178°; C6-O7-C8-C9 -85° | 0.14 |
| 3 | C1-S2-C3-C4 -75°; C5-C6-O7-C8 157°; C6-O7-C8-C9 -164° | 0.90 |
| 4 | C1-S2-C3-C4 -165°; C5-C6-O7-C8 175°; C6-O7-C8-C9 -86° | 1.23 |

CS[C@@H]1CC[C@H]1O[C@H]1CCC[C@@H]2C[C@@H]2C1:

| conformer | shape | ΔE (kcal/mol) |
| --- | --- | --- |
| 1 | C1-S2-C3-C4 180°; C5-C6-O7-C8 -76°; C6-O7-C8-C9 168° | 0.00 |
| 2 | C1-S2-C3-C4 -73°; C5-C6-O7-C8 -166°; C6-O7-C8-C9 148° | 1.72 |
| 3 | C1-S2-C3-C4 55°; C5-C6-O7-C8 -97°; C6-O7-C8-C9 68° | 1.73 |
| 4 | C1-S2-C3-C4 -76°; C5-C6-O7-C8 -98°; C6-O7-C8-C9 69° | 1.79 |
| 5 | C1-S2-C3-C4 -158°; C5-C6-O7-C8 -170°; C6-O7-C8-C9 94° | 2.65 |

COc1ccncc1[C@@](O)(NN)Sc1nncs1:

| conformer | shape | ΔE (kcal/mol) |
| --- | --- | --- |
| 1 | C1-O2-C3-C4 2°; C7-C8-C9-O10 5°; C8-C9-O10-H25 164°; C8-C9-N11-N12 -174°; C9-N11-N12-H27 147° | 0.00 |
| 2 | C1-O2-C3-C4 5°; C7-C8-C9-O10 5°; C8-C9-O10-H25 -68°; C8-C9-N11-N12 178°; C9-N11-N12-H27 -38°; hydrogen bond O10-H···N15 1.78 Å | 2.27 |
| 3 | C1-O2-C3-C4 20°; C7-C8-C9-O10 4°; C8-C9-O10-H25 167°; C8-C9-N11-N12 -178°; C9-N11-N12-H27 146° | 4.41 |
| 4 | C1-O2-C3-C4 -2°; C7-C8-C9-O10 -145°; C8-C9-O10-H25 -42°; C8-C9-N11-N12 -76°; C9-N11-N12-H27 -34°; hydrogen bond N11-H···N15 2.24 Å | 5.77 |

C=C/C=C(\Oc1ccccc1)C(=O)[S@@](C)=O:

| conformer | shape | ΔE (kcal/mol) |
| --- | --- | --- |
| 1 | C1-C2-C3-C4 -179°; C3-C4-O5-C6 -120°; C4-O5-C6-C7 -156°; C3-C4-C12-O13 -173°; C4-C12-S14-C15 -122° | 0.00 |
| 2 | C1-C2-C3-C4 180°; C3-C4-O5-C6 118°; C4-O5-C6-C7 -29°; C3-C4-C12-O13 173°; C4-C12-S14-C15 -119° | 0.01 |
| 3 | C1-C2-C3-C4 179°; C3-C4-O5-C6 136°; C4-O5-C6-C7 -35°; C3-C4-C12-O13 -30°; C4-C12-S14-C15 -144° | 2.43 |